A relaxed molecule, calculated positions (Å). Atoms in the order of the SMILES, hydrogens last

**CCN(C=O)Cc1cccs1**

Double bond: C4=O5
Aromatic bonds: C7:C8, C7:S11, C8:C9, C9:C10, C10:S11

Angles: C1–C2–N3 113°, C2–N3–C4 121°, C2–N3–C6 119°, C4–N3–C6 119°, N3–C4–O5 126°, N3–C6–C7 112°, C6–C7–C8 128°, C6–C7–S11 121°, C8–C7–S11 111°, C7–C8–C9 113°, C8–C9–C10 112°, C9–C10–S11 112°, C7–S11–C10 92°

22
CCN(C=O)Cc1cccs1
C -1.541 1.242 -1.592
C -0.996 -0.162 -1.396
N -1.278 -0.702 -0.079
C -2.037 -1.816 0.080
O -2.291 -2.352 1.141
C -0.671 -0.081 1.085
C 0.823 -0.045 1.001
C 1.632 1.057 0.947
C 3.013 0.728 0.855
C 3.221 -0.621 0.833
S 1.750 -1.492 0.935
H -1.345 1.579 -2.609
H -2.616 1.269 -1.418
H -1.066 1.950 -0.914
H 0.084 -0.171 -1.559
H -1.439 -0.842 -2.124
H -2.415 -2.199 -0.878
H -1.011 -0.658 1.943
H -1.032 0.942 1.198
H 1.247 2.065 0.975
H 3.808 1.455 0.805
H 4.158 -1.147 0.769